Calculated positions (Å) and forces (eV/Å, ±0.009), distorted molecules. Atoms in the order of the SMILES, hydrogens last

**CC(=O)COC(=O)OCC(F)(F)F**

Energy above the relaxed shape: 4.901 eV

atom x y z Fx Fy Fz
C1 1.533 -3.331 -0.850 -2.152 -1.793 -0.559
C2 0.545 -2.357 -0.171 3.098 0.930 3.906
O3 0.656 -2.161 1.071 -1.013 -0.782 -3.206
C4 -0.251 -1.450 -1.022 -7.028 -7.338 5.051
O5 -1.131 -0.637 -0.271 -0.204 -0.412 -1.062
C6 -0.551 0.418 0.133 9.528 3.438 -0.631
O7 0.794 0.739 -0.166 -7.144 -2.271 0.752
O8 -1.204 1.157 0.964 -0.672 1.686 -0.691
C9 -0.558 2.465 1.268 4.363 -5.562 6.137
C10 -0.986 3.602 0.551 -3.967 -4.673 -1.672
F11 -0.717 3.323 -0.693 -0.211 0.722 -2.578
F12 -0.424 4.633 0.900 1.318 4.761 1.543
F13 -2.375 3.568 0.698 0.920 1.599 -0.444
H14 0.871 -4.184 -1.462 2.010 2.528 0.840
H15 2.003 -3.944 -0.060 -0.084 0.672 -0.314
H16 2.298 -2.715 -1.396 -0.901 -0.988 0.049
H17 -1.126 -2.391 -1.382 2.278 2.613 0.485
H18 0.191 -1.227 -1.828 3.016 3.033 -5.862
H19 0.685 2.277 1.248 -3.665 0.650 -0.337
H20 -0.855 2.417 2.370 0.509 1.189 -1.406

**CC#C[C@H](O)CCN**

Energy above the relaxed shape: 0.635 eV

atom x y z Fx Fy Fz
C1 1.271 2.570 -1.915 -2.047 1.031 -0.075
C2 0.434 1.826 -0.971 0.156 -0.224 -0.200
C3 -0.265 1.168 -0.236 -0.058 0.440 0.843
C4 -1.105 0.470 0.807 0.024 -0.403 -3.406
O5 -0.574 0.489 2.053 -0.425 0.896 1.467
C6 -1.290 -0.975 0.224 -2.277 -0.391 1.828
C7 -0.002 -1.747 0.087 -1.693 -0.972 -4.238
N8 0.666 -1.869 1.274 3.133 -2.112 3.624
H9 0.602 3.108 -2.634 0.545 -0.495 0.417
H10 1.815 3.340 -1.410 0.479 0.322 0.353
H11 1.923 1.953 -2.461 0.833 -0.803 -0.612
H12 -2.058 1.005 0.796 -0.001 -0.277 0.277
H13 0.127 -0.146 2.071 0.892 -0.789 0.016
H14 -1.857 -0.956 -0.734 0.492 0.114 0.640
H15 -1.976 -1.502 1.008 1.026 0.594 -1.315
H16 0.614 -1.202 -0.627 0.196 0.141 0.004
H17 -0.215 -2.744 -0.462 0.093 1.209 0.805
H18 1.642 -2.275 1.136 -1.797 0.860 0.242
H19 0.199 -2.555 1.908 0.428 0.860 -0.667

**C=C[C@H](C#CC)C[C@H](F)C=C**

Energy above the relaxed shape: 9.146 eV

atom x y z Fx Fy Fz
C1 -1.512 1.537 -2.593 7.281 1.393 5.519
C2 -0.262 1.803 -1.654 -7.398 -6.044 -2.336
C3 0.094 0.745 -0.570 -0.451 -3.277 -6.364
C4 -0.626 -0.558 -0.724 15.354 18.149 -1.337
C5 -1.389 -1.289 -0.624 -17.239 -21.178 2.626
C6 -2.261 -2.936 -0.371 -0.555 8.866 -7.164
C7 0.102 1.299 0.678 -5.450 -0.134 7.912
C8 0.747 0.519 1.883 1.639 -2.053 -8.388
F9 0.689 1.126 2.974 -0.398 2.581 4.712
C10 2.207 0.145 1.447 -3.722 2.160 2.235
C11 2.498 -1.103 1.317 4.900 -1.312 -0.358
H12 -1.971 0.579 -2.392 -0.534 0.478 -0.587
H13 -1.556 2.430 -3.143 -1.317 0.305 -1.475
H14 0.410 2.546 -1.681 1.823 3.097 -0.538
H15 1.090 0.422 -0.821 1.040 0.316 -0.052
H16 -2.991 -2.481 0.099 -3.430 0.626 3.695
H17 -1.618 -3.617 -0.271 4.769 -5.138 2.134
H18 -2.641 -2.966 -1.421 0.217 -0.439 0.662
H19 -0.987 1.694 1.163 2.800 -0.798 -1.721
H20 0.777 1.970 0.666 3.782 6.258 -0.395
H21 0.162 -0.304 1.709 -1.299 -3.058 1.564
H22 2.853 0.984 1.535 1.011 0.202 -0.033
H23 3.610 -1.339 1.324 -1.423 0.005 -0.534
H24 1.877 -1.925 1.191 -1.402 -1.004 0.223

**C=C(C)C(=C)CO/C=C/C(F)F**

Energy above the relaxed shape: 8.390 eV

atom x y z Fx Fy Fz
C1 -0.254 -2.172 0.783 -1.172 0.556 -0.012
C2 -0.537 -1.895 -0.542 -0.597 -3.881 0.943
C3 -0.809 -3.137 -1.445 -3.048 -3.000 3.131
C4 -0.578 -0.598 -1.138 -0.731 -7.639 -7.570
C5 -0.608 -0.539 -2.605 -1.357 -3.181 2.822
C6 -0.414 0.439 -0.323 -1.614 6.939 2.602
O7 0.870 0.546 0.066 4.507 0.981 3.145
C8 1.229 1.540 1.014 16.406 -23.886 -11.040
C9 0.763 2.424 1.430 -20.174 23.069 8.625
C10 1.121 3.429 2.372 -0.771 3.450 -1.697
F11 1.049 4.722 1.701 -0.606 -1.374 0.624
F12 0.398 3.584 3.486 0.566 -0.735 -0.394
H13 -0.378 -3.233 1.169 0.411 1.613 -0.558
H14 -0.156 -1.333 1.542 0.187 -1.280 -1.037
H15 -1.775 -3.238 -2.063 1.141 0.894 1.223
H16 -0.067 -3.275 -2.126 2.363 -0.378 -1.876
H17 -0.861 -4.299 -0.771 0.346 3.717 -1.733
H18 -0.887 -1.453 -3.356 1.050 2.090 2.473
H19 -0.646 0.366 -3.110 0.112 1.806 -0.546
H20 -0.464 1.131 -1.151 -1.294 2.522 0.818
H21 -1.084 0.553 0.624 0.451 -0.149 -2.115
H22 2.422 1.443 1.331 -2.829 -0.694 -0.981
H23 -0.452 2.759 1.053 3.136 -1.219 0.911
H24 2.130 3.377 2.369 3.517 -0.224 2.244

**O=C(/C=C(/O)S)CBr**

Energy above the relaxed shape: 1.744 eV

atom x y z Fx Fy Fz
O1 1.724 0.334 -0.400 -4.618 0.292 2.958
C2 0.511 0.464 0.438 10.496 -0.242 -6.217
C3 -0.540 -0.232 0.080 -4.287 -0.966 1.113
C4 -0.783 -1.089 -0.946 0.266 -0.717 -1.142
O5 -2.004 -1.650 -1.019 0.241 0.314 0.296
S6 0.332 -1.542 -2.193 -0.529 -0.073 0.195
C7 0.792 1.339 1.514 -1.063 0.826 2.174
Br8 -0.401 2.859 1.306 -0.181 0.433 0.197
H9 -1.353 -0.039 0.763 -0.711 -0.397 -0.149
H10 -2.053 -2.233 -1.781 0.048 -0.030 -0.072
H11 1.306 -0.742 -1.654 0.309 0.576 0.630
H12 0.471 0.824 2.415 0.068 0.320 0.487
H13 1.796 1.730 1.616 -0.039 -0.336 -0.471

**C/C=C\C[S@](C)=O**

Energy above the relaxed shape: 3.942 eV

atom x y z Fx Fy Fz
C1 -1.545 1.335 0.088 -13.027 -5.484 7.081
C2 -0.464 1.537 -0.498 8.888 5.079 -10.411
C3 0.761 1.118 -0.484 2.657 -3.364 4.138
C4 1.240 0.063 0.666 -3.891 1.228 -2.387
S5 1.566 -1.455 -0.196 0.512 -3.340 4.328
C6 -0.192 -1.884 -0.482 0.967 -4.092 1.951
O7 2.118 -2.423 1.128 -1.750 2.617 -4.203
H8 -2.507 0.764 -0.571 2.868 1.339 1.577
H9 -2.068 2.167 0.467 -0.575 1.533 0.001
H10 -1.453 0.748 1.073 -0.193 0.187 -1.417
H11 -0.525 2.241 -1.442 -0.311 -0.912 1.622
H12 1.550 1.375 -1.122 0.539 0.711 -1.047
H13 2.179 0.241 1.067 1.395 0.910 1.259
H14 0.326 -0.029 1.360 2.045 -0.268 -0.584
H15 -0.641 -1.235 -1.143 -0.876 1.384 -1.498
H16 -0.222 -2.990 -0.833 0.227 1.984 0.141
H17 -0.719 -1.949 0.497 0.526 0.490 -0.554